# Computed conformers (isolated molecules, atoms numbered as in the SMILES, hydrogens last, ±0.004 eV)

## Brc1cccc2ccc(Cc3ccccc3)cc12

{"conformer": "1", "shape": "C8-C9-C10-C11 -60°; C9-C10-C11-C12 -57°", "relative_energy_ev": 0.000}
{"conformer": "2", "shape": "C8-C9-C10-C11 66°; C9-C10-C11-C12 66°", "relative_energy_ev": 0.003}
{"conformer": "3", "shape": "C8-C9-C10-C11 -175°; C9-C10-C11-C12 -88°", "relative_energy_ev": 0.007}
{"conformer": "4", "shape": "C8-C9-C10-C11 106°; C9-C10-C11-C12 106°", "relative_energy_ev": 0.041}
{"conformer": "5", "shape": "C8-C9-C10-C11 -115°; C9-C10-C11-C12 -135°", "relative_energy_ev": 0.043}

## C#Cc1ccc2cccc(C(C)=O)c2c1

{"conformer": "1", "shape": "C9-C10-C11-C12 19°", "relative_energy_ev": 0.000}
{"conformer": "2", "shape": "C9-C10-C11-C12 136°", "relative_energy_ev": 0.072}

## C#Cc1ccc2cccc(CN)c2c1

{"conformer": "1", "shape": "C9-C10-C11-N12 103°; C10-C11-N12-H23 -59°", "relative_energy_ev": 0.000}
{"conformer": "2", "shape": "C9-C10-C11-N12 5°; C10-C11-N12-H23 72°", "relative_energy_ev": 0.019}
{"conformer": "3", "shape": "C9-C10-C11-N12 0°; C10-C11-N12-H23 -60°", "relative_energy_ev": 0.019}
{"conformer": "4", "shape": "C9-C10-C11-N12 100°; C10-C11-N12-H23 55°", "relative_energy_ev": 0.043}

## C#Cc1ccc2cccc(OC)c2c1

{"conformer": "1", "shape": "C9-C10-O11-C12 0°", "relative_energy_ev": 0.000}
{"conformer": "2", "shape": "C9-C10-O11-C12 -93°", "relative_energy_ev": 0.149}

## C#Cc1ccc2cccc(S(C)(=O)=O)c2c1

{"conformer": "1", "shape": "C9-C10-S11-C12 -108°", "relative_energy_ev": 0.000}
{"conformer": "2", "shape": "C9-C10-S11-C12 1°", "relative_energy_ev": 0.156}

## C#Cc1cccc2ccc(C(C)=O)cc12

{"conformer": "1", "shape": "C9-C10-C11-C12 -180°", "relative_energy_ev": 0.000}
{"conformer": "2", "shape": "C9-C10-C11-C12 0°", "relative_energy_ev": 0.053}